**Electron affinities of radicals, calculated (isolated molecules, 298.15 K, from a machine-learned potential, ±0.02 eV)**

radical,anion,electron affinity (eV)
N#CC1=N[N]C=C1N,N#Cc1n[n-]cc1N,3.047
N#Cc1n[nH]cc1[NH],N#Cc1n[nH]cc1[NH-],1.906
N#Cc1nc(Cl)cnc1C([O])=O,N#Cc1nc(Cl)cnc1C(=O)[O-],4.387
N#Cc1nc([N]N)cs1,N#Cc1nc([N-]N)cs1,1.826
N#Cc1nc(N[NH])cs1,N#Cc1nc(N[NH-])cs1,1.098
N#Cc1nc([N]OCB(O)OC=O)nc([N+](=O)[O-])n1,N#Cc1nc([N-]OCB(O)OC=O)nc([N+](=O)[O-])n1,3.724
N#Cc1nc([O])nc(NOCCO)n1,N#Cc1nc([O-])nc(NOCCO)n1,5.043
N#Cc1nc(O)nc([N]OCCO)n1,N#Cc1nc(O)nc([N-]OCCO)n1,3.508
N#Cc1nc(OC(F)(F)F)nc(C([NH])=O)c1C#N,N#Cc1nc(OC(F)(F)F)nc(C([NH-])=O)c1C#N,4.209
N#CC1=C(C#N)N=C[N]1,N#Cc1nc[n-]c1C#N,4.397
N#Cc1ncc(N(C=O)C(=O)[CH]F)cn1,N#Cc1ncc(N(C=O)C(=O)[CH-]F)cn1,3.251
N#Cc1ncc([NH])nn1,N#Cc1ncc([NH-])nn1,3.487